## Bonds broken and formed, calculated (isolated molecules, 298.15 K, bond dissociation enthalpies in kJ/mol, ±2 kJ/mol)

CC(O)C(O)CC(=O)O + methane, C → methanol, CO + CC(O)C(O)CC=O; broken O-C in CC(O)C(O)CC(=O)O 463, C-H in methane, C 438; formed O-C in methanol, CO 384, C-H in CC(O)C(O)CC=O 377; ΔH 901 - 761 = 140 kJ/mol

2-methylfuran, Cc1ccco1 + hydrogen fluoride, F → 2-fluoromethylfuran, FCc1ccco1 + hydrogen, [H][H]; broken C-H in 2-methylfuran, Cc1ccco1 364, F-H in hydrogen fluoride, F 570; formed C-F in 2-fluoromethylfuran, FCc1ccco1 393, H-H in hydrogen, [H][H] 435; ΔH 934 - 828 = 106 kJ/mol